Conformers of Nc1ccc([C@@](N)(O)CC(F)(F)F)cc1, computed (isolated molecules, atoms numbered as in the SMILES, hydrogens last, ±0.004 eV):

| conformer | shape | relative energy (eV) |
| --- | --- | --- |
| 1 | H16-N1-C2-C3 27°; C4-C5-C6-N7 41°; C5-C6-N7-H20 -178°; C5-C6-O8-H22 172°; C5-C6-C9-C10 178° | 0.000 |
| 2 | H16-N1-C2-C3 -26°; C4-C5-C6-N7 52°; C5-C6-N7-H20 53°; C5-C6-O8-H22 74°; C5-C6-C9-C10 -57° | 0.031 |
| 3 | H16-N1-C2-C3 26°; C4-C5-C6-N7 -161°; C5-C6-N7-H20 58°; C5-C6-O8-H22 -45°; C5-C6-C9-C10 75° | 0.046 |
| 4 | H16-N1-C2-C3 -157°; C4-C5-C6-N7 48°; C5-C6-N7-H20 -80°; C5-C6-O8-H22 -167°; C5-C6-C9-C10 172° | 0.060 |
| 5 | H16-N1-C2-C3 -27°; C4-C5-C6-N7 -136°; C5-C6-N7-H20 175°; C5-C6-O8-H22 162°; C5-C6-C9-C10 -75° | 0.083 |